## Tautomers, calculated (isolated molecules, 298.15 K, from a machine-learned potential, ±0.7 kcal/mol)

tautomer A,tautomer B,ΔH (A to B) (kcal/mol),ΔG (A to B) (kcal/mol),B at equilibrium (%)
COc1ccc(C(C=C(N)O)N=O)cc1,COc1ccc(C(CC(N)=O)N=O)cc1,-20.0,-20.9,>99
COc1ccc(C(C=C(N)O)=NO)cc1,COc1ccc(C(CC(N)=O)N=O)cc1,4.7,3.8,<1
COc1ccc(C(=CC(=N)O)NO)cc1,COc1ccc(C(CC(N)=O)N=O)cc1,-4.6,-5.2,>99
COc1ccc(C(CC(=N)O)=NO)cc1,COc1ccc(C(CC(N)=O)N=O)cc1,4.4,3.7,<1
COc1ccc(CC(CC#N)=NO)cc1,COc1ccc(CC(CC#N)N=O)cc1,17.6,17.3,<1
COc1ccc(CC(=NO)S(C)=O)cc1,COc1ccc(CC(N=O)S(C)=O)cc1,17.2,16.6,<1
COc1ccc(CC=NO)cc1,COc1ccc(CCN=O)cc1,15.3,15.0,<1
CP(C)C(CC(F)F)=NO,CP(C)C(CC(F)F)N=O,15.9,15.5,<1
CP(C)C(CF)=NO,CP(C)C(CF)N=O,14.4,14.2,<1